Computed bond dissociation enthalpy by substituent (isolated molecules, 298.15 K, from a machine-learned potential, ±0.02 eV):

| substituent | molecule | product | bond dissociation enthalpy (eV) |
| --- | --- | --- | --- |
| trimethylsilyl | C[Si](C)(C)c1cnco1 | C[Si](C)(C)c1[c]nco1 + [H] | 5.133 |
| silyl | [SiH3]c1cnco1 | [SiH3]c1[c]nco1 + [H] | 5.148 |
| 4-methoxyphenyl | COc1ccc(-c2cnco2)cc1 | COc1ccc(-c2[c]nco2)cc1 + [H] | 5.148 |
| 4-pyridyl | c1cc(-c2cnco2)ccn1 | [c]1ncoc1-c1ccncc1 + [H] | 5.151 |
| carboxymethyl | O=C(O)Cc1cnco1 | O=C(O)Cc1[c]nco1 + [H] | 5.196 |
| chloro | Clc1cnco1 | Clc1[c]nco1 + [H] | 5.225 |
| methylsulfonyl | CS(=O)(=O)c1cnco1 | CS(=O)(=O)c1[c]nco1 + [H] | 5.239 |
| nitro | O=[N+]([O-])c1cnco1 | O=[N+]([O-])c1[c]nco1 + [H] | 5.253 |